Computed conformers (isolated molecules, atoms numbered as in the SMILES, hydrogens last, machine-learned potential, ±0.4 kJ/mol)

CC(=O)[C@H]1CCC(=O)[C@H](C#N)C1

conformer: shape | relative energy (kJ/mol)
1: C1-C2-C4-C5 82° | 0.0
2: C1-C2-C4-C5 58° | 3.2
3: C1-C2-C4-C5 80° | 3.8
4: C1-C2-C4-C5 180° | 5.5
5: C1-C2-C4-C5 157° | 6.6

CC(=O)[C@H]1CCC(=O)[C@@H](C#N)C1

1: C1-C2-C4-C5 158° | 0.0
2: C1-C2-C4-C5 74° | 0.2
3: C1-C2-C4-C5 -82° | 2.9
4: C1-C2-C4-C5 167° | 10.3
5: C1-C2-C4-C5 43° | 10.5

OC[C@H](CCl)c1ccc(C(F)(F)F)cc1

1: H16-O1-C2-C3 -85°; O1-C2-C3-C4 46°; C2-C3-C4-Cl5 54°; C2-C3-C6-C7 48°; C8-C9-C10-F11 -92° | 0.0
2: H16-O1-C2-C3 74°; O1-C2-C3-C4 61°; C2-C3-C4-Cl5 68°; C2-C3-C6-C7 -98°; C8-C9-C10-F11 -91° | 1.6
3: H16-O1-C2-C3 69°; O1-C2-C3-C4 63°; C2-C3-C4-Cl5 177°; C2-C3-C6-C7 84°; C8-C9-C10-F11 146° | 2.6
4: H16-O1-C2-C3 86°; O1-C2-C3-C4 -50°; C2-C3-C4-Cl5 -53°; C2-C3-C6-C7 -129°; C8-C9-C10-F11 150° | 3.3
5: H16-O1-C2-C3 176°; O1-C2-C3-C4 -176°; C2-C3-C4-Cl5 65°; C2-C3-C6-C7 67°; C8-C9-C10-F11 -137° | 6.8

CNc1cncc2cccnc12

1: C1-N2-C3-C4 -15° | 0.0
2: C1-N2-C3-C4 -135° | 23.9

CN(C)CC(=O)/N=C/[C@H]1CO1

1: C1-N2-C4-C5 67°; N2-C4-C5-O6 -7°; C4-C5-N7-C8 -135°; N7-C8-C9-C10 146° | 0.0
2: C1-N2-C4-C5 -168°; N2-C4-C5-O6 -131°; C4-C5-N7-C8 -124°; N7-C8-C9-C10 146° | 1.0
3: C1-N2-C4-C5 168°; N2-C4-C5-O6 -4°; C4-C5-N7-C8 -138°; N7-C8-C9-C10 146° | 1.4
4: C1-N2-C4-C5 -69°; N2-C4-C5-O6 128°; C4-C5-N7-C8 121°; N7-C8-C9-C10 143° | 2.2
5: C1-N2-C4-C5 60°; N2-C4-C5-O6 -91°; C4-C5-N7-C8 -134°; N7-C8-C9-C10 147° | 7.5

C=Cc1cc(CC)cc(CO)c1

1: C1-C2-C3-C4 2°; C4-C5-C6-C7 -95°; C8-C9-C10-O11 -127°; C9-C10-O11-H25 53° | 0.0
2: C1-C2-C3-C4 175°; C4-C5-C6-C7 -87°; C8-C9-C10-O11 -142°; C9-C10-O11-H25 56° | 0.0
3: C1-C2-C3-C4 -4°; C4-C5-C6-C7 -90°; C8-C9-C10-O11 -166°; C9-C10-O11-H25 -174° | 4.4
4: C1-C2-C3-C4 179°; C4-C5-C6-C7 -88°; C8-C9-C10-O11 26°; C9-C10-O11-H25 -174° | 4.4